Computed heats of reaction (gas phase, 298.15 K, ±4 kJ/mol)

| reaction | reaction enthalpy (kJ/mol) | Gibbs energy of reaction (kJ/mol) |
| --- | --- | --- |
| NC(=O)c1nc2ccc(C(=O)O)cc2[nH]1 + O[N+](=O)[O-] -> NC(=O)c1nc2ccc(C(=O)O)c([N+](=O)[O-])c2[nH]1 + O | -94.1 | -86.8 |
| NC(=O)c1nc2ccc(C(=O)O)cc2[nH]1 + CN -> CNC(=O)c1ccc2nc(C(N)=O)[nH]c2c1 + O | -23.9 | -20.8 |
| NC(=O)c1nc2ccc(C(=O)O)cc2[nH]1 + ClCl -> NC(=O)c1nc2cc(Cl)c(C(=O)O)cc2[nH]1 + Cl | -94.2 | -91.9 |
| NC(=O)c1nc2ccc(C(=O)O)cc2[nH]1 + O[N+](=O)[O-] -> NC(=O)c1nc2cc([N+](=O)[O-])c(C(=O)O)cc2[nH]1 + O | -92.9 | -86.3 |
| NC(=O)c1nc2ccc(C(=O)O)cc2[nH]1 + O -> N + O=C(O)c1ccc2nc(C(=O)O)[nH]c2c1 | 22.9 | 24.4 |
| NC(=O)c1nc2ccc(C(=O)O)cc2[nH]1 -> NC(=O)c1nc2ccccc2[nH]1 + O=C=O | -15.6 | -60.6 |
| NC(=O)c1nc2ccc(C(=O)O)cc2[nH]1 + C -> Cc1nc2ccc(C(=O)O)cc2[nH]1 + NC=O | 43.1 | 30.1 |
| NC(=O)c1nc2ccc(C(=O)O)cc2[nH]1 + C -> Cc1ccc2nc(C(N)=O)[nH]c2c1 + O=CO | 43.1 | 31.8 |
| NC(=O)c1nc2ccc(C(F)(F)F)cc2[nH]1 + O[N+](=O)[O-] -> NC(=O)c1nc2c([N+](=O)[O-])cc(C(F)(F)F)cc2[nH]1 + O | -100.5 | -94.4 |
| NC(=O)c1nc2ccc(C(F)(F)F)cc2[nH]1 + O[N+](=O)[O-] -> NC(=O)c1nc2cc([N+](=O)[O-])c(C(F)(F)F)cc2[nH]1 + O | -90.6 | -83.4 |
| NC(=O)c1nc2ccc(C(F)(F)F)cc2[nH]1 + ClCl -> NC(=O)c1nc2c(Cl)cc(C(F)(F)F)cc2[nH]1 + Cl | -114.9 | -112.7 |
| NC(=O)c1nc2ccc(C(F)(F)F)cc2[nH]1 + C -> Cc1nc2ccc(C(F)(F)F)cc2[nH]1 + NC=O | 43.2 | 30.2 |
| NC(=O)c1nc2ccc(C(F)(F)F)cc2[nH]1 + ClCl -> NC(=O)c1nc2cc(Cl)c(C(F)(F)F)cc2[nH]1 + Cl | -105.5 | -102.5 |
| NC(=O)c1nc2ccc(C(F)(F)F)cc2[nH]1 + C -> Cc1ccc2nc(C(N)=O)[nH]c2c1 + FC(F)F | 22.1 | 11.8 |
| NC(=O)c1nc2ccc(C(F)(F)F)cc2[nH]1 + O -> N + O=C(O)c1nc2ccc(C(F)(F)F)cc2[nH]1 | 22.9 | 24.2 |
| NC(=O)c1nc2ccc(C3CC3)cc2[nH]1 + O[N+](=O)[O-] -> NC(=O)c1nc2ccc(C3CC3)c([N+](=O)[O-])c2[nH]1 + O | -117.9 | -110.8 |
| NC(=O)c1nc2ccc(C3CC3)cc2[nH]1 + ClCl -> NC(=O)c1nc2ccc(C3(Cl)CC3)cc2[nH]1 + Cl | -118.8 | -116.2 |
| NC(=O)c1nc2ccc(C3CC3)cc2[nH]1 + [H][H] -> CCCc1ccc2nc(C(N)=O)[nH]c2c1 | -149.8 | -117.6 |
| NC(=O)c1nc2ccc(C3CC3)cc2[nH]1 + ClCl -> NC(=O)c1nc2ccc(C3CC3)c(Cl)c2[nH]1 + Cl | -120.8 | -119.4 |
| NC(=O)c1nc2ccc(C3CC3)cc2[nH]1 + O -> N + O=C(O)c1nc2ccc(C3CC3)cc2[nH]1 | 20.1 | 21.7 |
| NC(=O)c1nc2ccc(C3CC3)cc2[nH]1 + ClCl -> NC(=O)c1nc2cc(Cl)c(C3CC3)cc2[nH]1 + Cl | -118.8 | -117.4 |
| NC(=O)c1nc2ccc(C3CC3)cc2[nH]1 + C -> Cc1nc2ccc(C3CC3)cc2[nH]1 + NC=O | 48.2 | 35.3 |
| NC(=O)c1nc2ccc(C3CC3)cc2[nH]1 + [H][H] -> CC(C)c1ccc2nc(C(N)=O)[nH]c2c1 | -153.5 | -120.9 |
| NC(=O)c1nc2ccc(C=O)cc2[nH]1 + OO -> NC(=O)c1nc2ccc(C(=O)O)cc2[nH]1 + O | -364.0 | -358.1 |
| NC(=O)c1nc2ccc(C=O)cc2[nH]1 + O[N+](=O)[O-] -> NC(=O)c1nc2c([N+](=O)[O-])cc(C=O)cc2[nH]1 + O | -103.1 | -97.2 |
| NC(=O)c1nc2ccc(C=O)cc2[nH]1 + ClCl -> NC(=O)c1nc2cc(Cl)c(C=O)cc2[nH]1 + Cl | -110.8 | -109.1 |
| NC(=O)c1nc2ccc(C=O)cc2[nH]1 + C#N -> N#CC(O)c1ccc2nc(C(N)=O)[nH]c2c1 | -33.3 | 12.4 |
| NC(=O)c1nc2ccc(C=O)cc2[nH]1 + CO -> COC(O)c1ccc2nc(C(N)=O)[nH]c2c1 | -33.5 | 19.4 |
| NC(=O)c1nc2ccc(C=O)cc2[nH]1 + [H][H] -> NC(=O)c1nc2ccc(CO)cc2[nH]1 | -55.8 | -21.3 |
| NC(=O)c1nc2ccc(C=O)cc2[nH]1 + NO -> NC(=O)c1nc2ccc(C=NO)cc2[nH]1 + O | -50.6 | -44.8 |
| NC(=O)c1nc2ccc(C=O)cc2[nH]1 + O -> N + O=Cc1ccc2nc(C(=O)O)[nH]c2c1 | 23.4 | 24.8 |
| NC(=O)c1nc2ccc(CO)cc2[nH]1 + O[N+](=O)[O-] -> NC(=O)c1nc2ccc(CO)c([N+](=O)[O-])c2[nH]1 + O | -125.3 | -115.1 |
| NC(=O)c1nc2ccc(CO)cc2[nH]1 + C -> CO + Cc1ccc2nc(C(N)=O)[nH]c2c1 | 19.7 | 9.9 |
| NC(=O)c1nc2ccc(CO)cc2[nH]1 + O[N+](=O)[O-] -> NC(=O)c1nc2cc([N+](=O)[O-])c(CO)cc2[nH]1 + O | -122.8 | -113.1 |
| NC(=O)c1nc2ccc(CO)cc2[nH]1 + ClCl -> NC(=O)c1nc2ccc(C(O)Cl)cc2[nH]1 + Cl | -138.6 | -134.5 |
| NC(=O)c1nc2ccc(CO)cc2[nH]1 -> NC(=O)c1nc2ccc(C=O)cc2[nH]1 + [H][H] | 55.8 | 21.3 |
| NC(=O)c1nc2ccc(CO)cc2[nH]1 + ClCl -> NC(=O)c1nc2ccc(CO)c(Cl)c2[nH]1 + Cl | -121.9 | -118.8 |
| NC(=O)c1nc2ccc(CO)cc2[nH]1 + O -> N + O=C(O)c1nc2ccc(CO)cc2[nH]1 | 21.0 | 22.6 |
| NC(=O)c1nc2ccc(CO)cc2[nH]1 + ClCl -> NC(=O)c1nc2cc(Cl)c(CO)cc2[nH]1 + Cl | -121.9 | -117.8 |
| NC(=O)c1nc2ccc(S)cc2[nH]1 + O -> N + O=C(O)c1nc2ccc(S)cc2[nH]1 | 21.2 | 22.0 |
| NC(=O)c1nc2ccc(S)cc2[nH]1 + C -> Cc1nc2ccc(S)cc2[nH]1 + NC=O | 46.1 | 32.8 |
| NC(=O)c1nc2ccc(S)cc2[nH]1 + O[N+](=O)[O-] -> NC(=O)c1nc2cc([N+](=O)[O-])c(S)cc2[nH]1 + O | -111.4 | -102.8 |
| NC(=O)c1nc2ccc(S)cc2[nH]1 + ClCl -> NC(=O)c1nc2ccc(S)c(Cl)c2[nH]1 + Cl | -123.0 | -119.8 |
| NC(=O)c1nc2ccc(S)cc2[nH]1 + ClCl -> NC(=O)c1nc2c(Cl)cc(S)cc2[nH]1 + Cl | -117.1 | -114.9 |
| NC(=O)c1nc2ccc(S)cc2[nH]1 + O[N+](=O)[O-] -> NC(=O)c1nc2c([N+](=O)[O-])cc(S)cc2[nH]1 + O | -105.5 | -99.3 |
| NCc1ccc2nc(C(F)(F)F)[nH]c2c1 + C -> CN + Cc1ccc2nc(C(F)(F)F)[nH]c2c1 | 18.9 | 8.5 |
| NCc1ccc2nc(C(F)(F)F)[nH]c2c1 + ClCl -> NC(Cl)c1ccc2nc(C(F)(F)F)[nH]c2c1 + Cl | -140.5 | -135.6 |
| NCc1ccc2nc(C(F)(F)F)[nH]c2c1 + ClCl -> NCc1cc(Cl)c2nc(C(F)(F)F)[nH]c2c1 + Cl | -116.6 | -114.3 |
| NCc1ccc2nc(C(F)(F)F)[nH]c2c1 + O[N+](=O)[O-] -> NCc1cc([N+](=O)[O-])c2nc(C(F)(F)F)[nH]c2c1 + O | -104.4 | -98.3 |
| NCc1ccc2nc(C(F)(F)F)[nH]c2c1 + ClCl -> NCc1ccc2nc(C(F)(F)F)[nH]c2c1Cl + Cl | -122.9 | -119.7 |
| NCc1ccc2nc(C(F)(F)F)[nH]c2c1 + O[N+](=O)[O-] -> NCc1ccc2nc(C(F)(F)F)[nH]c2c1[N+](=O)[O-] + O | -123.6 | -113.5 |
| NCc1ccc2nc(C(F)(F)F)[nH]c2c1 + C -> Cc1nc2ccc(CN)cc2[nH]1 + FC(F)F | -4.0 | -13.7 |
| NCc1ccc2nc(C=O)[nH]c2c1 + O[N+](=O)[O-] -> NCc1cc2[nH]c(C=O)nc2cc1[N+](=O)[O-] + O | -115.1 | -106.5 |
| NCc1ccc2nc(C=O)[nH]c2c1 + C#N -> N#CC(O)c1nc2ccc(CN)cc2[nH]1 | -39.6 | 6.3 |
| NCc1ccc2nc(C=O)[nH]c2c1 + ClCl -> NC(Cl)c1ccc2nc(C=O)[nH]c2c1 + Cl | -140.7 | -136.0 |
| NCc1ccc2nc(C=O)[nH]c2c1 + OO -> NCc1ccc2nc(C(=O)O)[nH]c2c1 + O | -364.0 | -357.4 |
| NCc1ccc2nc(C=O)[nH]c2c1 + NO -> NCc1ccc2nc(C=NO)[nH]c2c1 + O | -58.0 | -51.0 |
| NCc1ccc2nc(C=O)[nH]c2c1 + O[N+](=O)[O-] -> NCc1ccc2nc(C=O)[nH]c2c1[N+](=O)[O-] + O | -121.6 | -112.1 |
| NCc1ccc2nc(C=O)[nH]c2c1 + C -> C=O + Cc1nc2ccc(CN)cc2[nH]1 | 46.1 | 37.8 |
| NCc1ccc2nc(C=O)[nH]c2c1 + O -> NCc1ccc2nc(C(O)O)[nH]c2c1 | -19.5 | 27.3 |
| NCc1ccc2nc(CN)[nH]c2c1 + O[N+](=O)[O-] -> NCc1nc2ccc(CN)c([N+](=O)[O-])c2[nH]1 + O | -131.4 | -121.6 |
| NCc1ccc2nc(CN)[nH]c2c1 + C -> CN + Cc1nc2ccc(CN)cc2[nH]1 | 22.9 | 12.4 |
| NCc1ccc2nc(CN)[nH]c2c1 + ClCl -> NCc1nc2ccc(C(N)Cl)cc2[nH]1 + Cl | -143.5 | -139.1 |
| NCc1ccc2nc(CN)[nH]c2c1 + ClCl -> NCc1nc2cc(Cl)c(CN)cc2[nH]1 + Cl | -125.3 | -121.3 |
| NCc1ccc2nc(CN)[nH]c2c1 + O[N+](=O)[O-] -> NCc1nc2cc([N+](=O)[O-])c(CN)cc2[nH]1 + O | -123.8 | -115.4 |
| NCc1ccc2nc(CN)[nH]c2c1 + ClCl -> NCc1nc2ccc(CN)c(Cl)c2[nH]1 + Cl | -128.1 | -124.9 |
| NCc1ccc2nc(CN)[nH]c2c1 + C -> CN + Cc1ccc2nc(CN)[nH]c2c1 | 18.2 | 7.9 |
| NCc1ccc2nc(CN)[nH]c2c1 + ClCl -> NCc1ccc2nc(C(N)Cl)[nH]c2c1 + Cl | -133.7 | -131.0 |
| NCc1ccc2nc(N)[nH]c2c1 + ClCl -> NCc1cc2[nH]c(N)nc2cc1Cl + Cl | -125.0 | -121.5 |
| NCc1ccc2nc(N)[nH]c2c1 + ClCl -> Nc1nc2ccc(C(N)Cl)cc2[nH]1 + Cl | -143.9 | -139.7 |
| NCc1ccc2nc(N)[nH]c2c1 + O[N+](=O)[O-] -> NCc1ccc2nc(N)[nH]c2c1[N+](=O)[O-] + O | -135.8 | -125.9 |
| NCc1ccc2nc(N)[nH]c2c1 + ClCl -> NCc1ccc2nc(N)[nH]c2c1Cl + Cl | -128.7 | -125.7 |
| NCc1ccc2nc(N)[nH]c2c1 + O[N+](=O)[O-] -> NCc1cc([N+](=O)[O-])c2nc(N)[nH]c2c1 + O | -115.1 | -109.2 |
| NCc1ccc2nc(N)[nH]c2c1 + C -> CN + Cc1ccc2nc(N)[nH]c2c1 | 19.1 | 8.8 |
| NCc1ccc2nc([N+](=O)[O-])[nH]c2c1 + O[N+](=O)[O-] -> NCc1ccc2nc([N+](=O)[O-])[nH]c2c1[N+](=O)[O-] + O | -116.9 | -108.1 |
| NCc1ccc2nc([N+](=O)[O-])[nH]c2c1 + C -> CN + Cc1ccc2nc([N+](=O)[O-])[nH]c2c1 | 18.4 | 8.5 |
| NCc1ccc2nc([N+](=O)[O-])[nH]c2c1 + O[N+](=O)[O-] -> NCc1cc2[nH]c([N+](=O)[O-])nc2cc1[N+](=O)[O-] + O | -112.7 | -105.0 |
| NCc1ccc2nc([N+](=O)[O-])[nH]c2c1 + ClCl -> NCc1cc2[nH]c([N+](=O)[O-])nc2cc1Cl + Cl | -119.3 | -116.4 |
| NCc1ccc2nc([N+](=O)[O-])[nH]c2c1 + ClCl -> NC(Cl)c1ccc2nc([N+](=O)[O-])[nH]c2c1 + Cl | -139.3 | -134.8 |
| NCc1ccc2nc([N+](=O)[O-])[nH]c2c1 + 3 [H][H] -> NCc1ccc2nc(N)[nH]c2c1 + 2 O | -493.4 | -480.4 |
| NCc1ccc2nc([N+](=O)[O-])[nH]c2c1 + ClCl -> NCc1cc(Cl)c2nc([N+](=O)[O-])[nH]c2c1 + Cl | -115.2 | -113.3 |
| NCc1nc2ccc(-c3ccccc3)cc2[nH]1 + ClCl -> NC(Cl)c1nc2ccc(-c3ccccc3)cc2[nH]1 + Cl | -132.6 | -129.3 |
| NCc1nc2ccc(-c3ccccc3)cc2[nH]1 + C -> CN + Cc1nc2ccc(-c3ccccc3)cc2[nH]1 | 23.3 | 12.6 |
| NCc1nc2ccc(-c3ccccc3)cc2[nH]1 + O[N+](=O)[O-] -> NCc1nc2ccc(-c3ccc([N+](=O)[O-])cc3)cc2[nH]1 + O | -130.9 | -124.0 |
| NCc1nc2ccc(-c3ccccc3)cc2[nH]1 + ClCl -> NCc1nc2cc(Cl)c(-c3ccccc3)cc2[nH]1 + Cl | -113.7 | -111.7 |
| NCc1nc2ccc(-c3ccccc3)cc2[nH]1 + O[N+](=O)[O-] -> NCc1nc2ccc(-c3cccc([N+](=O)[O-])c3)cc2[nH]1 + O | -130.4 | -123.5 |
| NCc1nc2ccc(-c3ccccc3)cc2[nH]1 + ClCl -> NCc1nc2ccc(-c3ccc(Cl)cc3)cc2[nH]1 + Cl | -123.8 | -121.2 |